Conformers of O=C(O)[C@H](C[SiH3])OC(F)(F)F (calculated, gas phase, atoms numbered as in the SMILES, hydrogens last, from a machine-learned potential, ±0.1 kcal/mol)

conformer	shape	energy above the lowest (kcal/mol)
1	O1-C2-O3-H12 -1°; O1-C2-C4-C5 -86°; C2-C4-C5-Si6 58°; C2-C4-O7-C8 -84°; C4-O7-C8-F9 54°	0.00
2	O1-C2-O3-H12 -1°; O1-C2-C4-C5 -86°; C2-C4-C5-Si6 -179°; C2-C4-O7-C8 -84°; C4-O7-C8-F9 53°	0.05
3	O1-C2-O3-H12 179°; O1-C2-C4-C5 -56°; C2-C4-C5-Si6 60°; C2-C4-O7-C8 -132°; C4-O7-C8-F9 -177°; hydrogen bond O3-H···O7 1.97 Å	0.64
4	O1-C2-O3-H12 0°; O1-C2-C4-C5 -74°; C2-C4-C5-Si6 -65°; C2-C4-O7-C8 -90°; C4-O7-C8-F9 -66°	0.71